Conformers of C[C@H](C/C(=N/O)[N+](=O)[O-])n1nnc(S(N)(=O)=O)c1N, calculated (gas phase, atoms numbered as in the SMILES, hydrogens last, ±0.4 kJ/mol)

{"conformer": "1", "shape": "C1-C2-C3-C4 -175°; C2-C3-C4-N5 80°; C4-N5-O6-H26 164°; C3-C4-N7-O8 -114°; C1-C2-N10-N11 54°; hydrogen bond O6-H···O16 1.98 Å; hydrogen bond N19-H···O17 2.28 Å; hydrogen bond N19-H···O9 2.11 Å", "relative_energy_kj_per_mol": 0.0}
{"conformer": "2", "shape": "C1-C2-C3-C4 -81°; C2-C3-C4-N5 -77°; C4-N5-O6-H26 -166°; C3-C4-N7-O8 94°; C1-C2-N10-N11 -155°; hydrogen bond O6-H···O17 1.98 Å; hydrogen bond N19-H···O9 2.10 Å; hydrogen bond N19-H···O16 2.25 Å", "relative_energy_kj_per_mol": 15.6}
{"conformer": "3", "shape": "C1-C2-C3-C4 169°; C2-C3-C4-N5 -7°; C4-N5-O6-H26 -179°; C3-C4-N7-O8 -95°; C1-C2-N10-N11 55°; hydrogen bond N19-H···O16 2.12 Å", "relative_energy_kj_per_mol": 22.2}
{"conformer": "4", "shape": "C1-C2-C3-C4 -178°; C2-C3-C4-N5 -84°; C4-N5-O6-H26 180°; C3-C4-N7-O8 -108°; C1-C2-N10-N11 -119°; hydrogen bond N19-H···O17 2.06 Å", "relative_energy_kj_per_mol": 22.6}
{"conformer": "5", "shape": "C1-C2-C3-C4 63°; C2-C3-C4-N5 -115°; C4-N5-O6-H26 179°; C3-C4-N7-O8 -88°; C1-C2-N10-N11 87°; hydrogen bond N19-H···O16 2.13 Å", "relative_energy_kj_per_mol": 22.7}